**Computed bond dissociation enthalpy by substituent (gas phase, 298.15 K, ±0.6 kcal/mol)**

substituent,molecule,product,bond dissociation enthalpy (kcal/mol)
allyl,C=CCCc1cccc(C(C)=O)c1,C=CCCc1c[c]cc(C(C)=O)c1 + [H],112.6
tert-butyl,CC(=O)c1cccc(CC(C)(C)C)c1,CC(=O)c1c[c]cc(CC(C)(C)C)c1 + [H],112.6
carboxymethyl,CC(=O)c1cccc(CCC(=O)O)c1,CC(=O)c1c[c]cc(CCC(=O)O)c1 + [H],112.6
H,CC(=O)c1cccc(C)c1,CC(=O)c1c[c]cc(C)c1 + [H],112.7
methylthio,CSCc1cccc(C(C)=O)c1,CSCc1c[c]cc(C(C)=O)c1 + [H],112.8
4-cyanophenyl,CC(=O)c1cccc(Cc2ccc(C#N)cc2)c1,CC(=O)c1c[c]cc(Cc2ccc(C#N)cc2)c1 + [H],112.9
chloromethyl,CC(=O)c1cccc(CCCl)c1,CC(=O)c1c[c]cc(CCCl)c1 + [H],112.9
methylsulfonyl,CC(=O)c1cccc(CS(C)(=O)=O)c1,CC(=O)c1c[c]cc(CS(C)(=O)=O)c1 + [H],113.0

substituent,molecule,product,bond dissociation enthalpy (kcal/mol)
tert-butyl,CC(C)(C)c1cccc(S(=O)(=O)NC[N+](=O)[O-])c1,CC(C)(C)c1[c]c(S(=O)(=O)NC[N+](=O)[O-])ccc1 + [H],112.9
hydroxymethyl,O=[N+]([O-])CNS(=O)(=O)c1cccc(CO)c1,O=[N+]([O-])CNS(=O)(=O)c1[c]c(CO)ccc1 + [H],114.1
ethyl,CCc1cccc(S(=O)(=O)NC[N+](=O)[O-])c1,CCc1[c]c(S(=O)(=O)NC[N+](=O)[O-])ccc1 + [H],114.2
mercapto,O=[N+]([O-])CNS(=O)(=O)c1cccc(S)c1,O=[N+]([O-])CNS(=O)(=O)c1[c]c(S)ccc1 + [H],114.7
cyclopropyl,O=[N+]([O-])CNS(=O)(=O)c1cccc(C2CC2)c1,O=[N+]([O-])CNS(=O)(=O)c1[c]c(C2CC2)ccc1 + [H],114.7
hydroxy,O=[N+]([O-])CNS(=O)(=O)c1cccc(O)c1,O=[N+]([O-])CNS(=O)(=O)c1[c]c(O)ccc1 + [H],115.2
trifluoromethyl,O=[N+]([O-])CNS(=O)(=O)c1cccc(C(F)(F)F)c1,O=[N+]([O-])CNS(=O)(=O)c1[c]c(C(F)(F)F)ccc1 + [H],116.1
nitro,O=[N+]([O-])CNS(=O)(=O)c1cccc([N+](=O)[O-])c1,O=[N+]([O-])CNS(=O)(=O)c1[c]c([N+](=O)[O-])ccc1 + [H],117.5

substituent,molecule,product,bond dissociation enthalpy (kcal/mol)
isopropyl,CCc1ccc(C(C)C)nn1,CCc1c[c]c(C(C)C)nn1 + [H],110.2
amino,CCc1ccc(N)nn1,CCc1c[c]c(N)nn1 + [H],110.3
cyclopropyl,CCc1ccc(C2CC2)nn1,CCc1c[c]c(C2CC2)nn1 + [H],110.8
mercapto,CCc1ccc(S)nn1,CCc1c[c]c(S)nn1 + [H],111.2
cyano,CCc1ccc(C#N)nn1,CCc1c[c]c(C#N)nn1 + [H],112.5
methoxycarbonyl,CCc1ccc(C(=O)OC)nn1,CCc1c[c]c(C(=O)OC)nn1 + [H],113.2
nitro,CCc1ccc([N+](=O)[O-])nn1,CCc1c[c]c([N+](=O)[O-])nn1 + [H],113.6
methylsulfonyl,CCc1ccc(S(C)(=O)=O)nn1,CCc1c[c]c(S(C)(=O)=O)nn1 + [H],113.9